**Reaction enthalpies from bond strengths, calculated (isolated molecules, 298.15 K, bond dissociation enthalpies in kJ/mol, machine-learned potential, ±3 kJ/mol)**

CC(=O)c1cccc(C(=O)CC(F)(F)F)c1 + ClCl → CC(=O)Cl + O=C(CC(F)(F)F)c1cccc(Cl)c1
Broken: C-C in CC(=O)c1cccc(C(=O)CC(F)(F)F)c1 410.2, Cl-Cl in ClCl 242.0
Formed: C-Cl in CC(=O)Cl 352.4, C-Cl in O=C(CC(F)(F)F)c1cccc(Cl)c1 403.4
ΔH = 652.2 - 755.8 = -103.6 kJ/mol